Proton affinities of CC(C)COCF (calculated, gas phase, 298.15 K, machine-learned potential, ±0.4 kcal/mol)

ion formed	atom	proton affinity (kcal/mol)
CC(C)C[OH+]CF	O	186.2